Computed bond dissociation enthalpy by substituent (gas phase, 298.15 K, from a machine-learned potential, ±0.6 kcal/mol)

substituent	molecule	product	bond dissociation enthalpy (kcal/mol)
silyl	CP(C)CC(=O)OC(=O)C[SiH3]	CP(C)CC([O])=O + O=[C]C[SiH3]	88.4
propynyl	CC#CCC(=O)OC(=O)CP(C)C	CC#CC[C]=O + CP(C)CC([O])=O	88.7
amino	CP(C)CC(=O)OC(=O)CN	CP(C)CC([O])=O + NC[C]=O	89.5
cyclobutyl	CP(C)CC(=O)OC(=O)CC1CCC1	CP(C)CC([O])=O + O=[C]CC1CCC1	89.7
H	CC(=O)OC(=O)CP(C)C	C[C]=O + CP(C)CC([O])=O	89.8
methylthio	CSCC(=O)OC(=O)CP(C)C	CSC[C]=O + CP(C)CC([O])=O	90.1
cyano	CP(C)CC(=O)OC(=O)CC#N	CP(C)CC([O])=O + N#CC[C]=O	90.5